# Enthalpies of homolysis of O=CC=CC=CCF (computed, isolated molecules, 298.15 K, ±0.5 kcal/mol)

bond: radicals formed | enthalpy of homolysis (kcal/mol)
C-C: [CH]=CC=O + [CH]=CCF | 118.9
C-H: O=C[C]=CC=CCF + hydrogen atom ([H]) | 113.6
C-H: O=CC=CC=[C]CF + hydrogen atom ([H]) | 111.1
C-H: O=CC=[C]C=CCF + hydrogen atom ([H]) | 103.3
C-C: [CH]=CC=CC=O + [CH2]F | 103.2
C-H: O=CC=C[C]=CCF + hydrogen atom ([H]) | 101.3
C-C: formyl radical ([CH]=O) + [CH]=CC=CCF | 98.8
C-H: O=[C]C=CC=CCF + hydrogen atom ([H]) | 90.3
C-F: [CH2]C=CC=CC=O + fluorine atom ([F]) | 90.1
C-H: O=CC=CC=C[CH]F + hydrogen atom ([H]) | 77.6